Geometry, calculated (gas phase, Å, at the energy minimum)

N=C(CN)CCC(=O)O, C5H10N2O2:

Rotational constants (GHz): 4.123, 0.790, 0.709

19
C5H10N2O2
N 0.728 0.533 -1.026
H -1.356 -1.269 0.575
H 0.744 -2.436 -0.288
H 1.637 0.291 -1.423
H -0.109 2.052 -0.689
H -2.931 0.464 0.364
C -1.946 0.709 -0.023
H -1.964 0.610 -1.109
C -1.706 2.167 0.338
N 2.566 -1.442 -0.451
O -2.450 2.781 1.057
H 3.191 -0.937 0.161
O -0.622 2.734 -0.195
H 2.975 -2.348 -0.618
H -0.706 -0.023 1.600
C 0.385 -0.355 -0.184
H 1.241 -1.703 1.221
C -0.920 -0.267 0.555
C 1.242 -1.562 0.135

CCC(C)(C)c1ccc(OC)cc1, C12H18O:

Rotational constants (GHz): 1.693, 0.412, 0.406

31
C12H18O
H 0.426 3.540 0.735
H -2.986 -4.599 -1.858
H -0.622 2.878 -0.517
C 1.879 1.945 -0.893
C -1.143 0.092 -0.402
C 1.706 1.298 1.506
H -2.806 -1.148 -0.932
C 0.434 -2.140 -0.806
H 0.397 -0.128 2.477
H -0.850 2.403 1.166
H 2.647 1.192 -1.062
C -0.102 2.643 0.412
C -1.737 -1.112 -0.793
H 2.198 2.244 1.751
H 1.350 2.105 -1.833
C -2.807 -3.568 -1.571
H 1.531 0.670 3.565
H 2.374 2.876 -0.612
H 0.122 1.539 2.977
C 1.002 -0.940 -0.424
O -1.413 -3.455 -1.373
C 0.890 0.819 2.698
H 2.506 0.581 1.309
C -0.946 -2.234 -0.994
H -3.149 -2.903 -2.366
C 0.228 0.211 -0.210
C 0.903 1.511 0.208
H 2.074 -0.899 -0.289
H 1.041 -3.020 -0.966
H -3.356 -3.347 -0.653
H -1.788 0.945 -0.252